**Reaction energies, computed (gas phase, 298.15 K, machine-learned potential, ±0.6 kcal/mol)**

reaction: type; reaction enthalpy (kcal/mol)
- CCCN(C)C(=O)CC + chlorine, ClCl = CCC(=O)N(C)CCCCl + hydrogen chloride, Cl: chlorination of a saturated carbon; -29.7
- CCCN(C)C(=O)CC + methane, C = ethane, CC + CCCN(C)C(C)=O: exchange of groups with methane; 2.6
- CCCN(C)C(=O)CC + chlorine, ClCl = CCC(=O)N(C)CC(C)Cl + hydrogen chloride, Cl: chlorination of a saturated carbon; -32.6
- CCCN(C)C(=O)CC + methane, C = ethane, CC + CCC(=O)N(C)CC: exchange of groups with methane; 2.9
- CCCN(C)C(=O)CN + methane, C = propane, CCC + CN(C)C(=O)CN: exchange of groups with methane; 4.7
- CCCN(C)C(=O)CN + chlorine, ClCl = CCC(Cl)N(C)C(=O)CN + hydrogen chloride, Cl: chlorination of a saturated carbon; -32.7
- CCCN(C)C(=O)CN + chlorine, ClCl = CCCN(C)C(=O)C(N)Cl + hydrogen chloride, Cl: chlorination of a saturated carbon; -33.5
- CCCN(C)C(=O)CN + water, O = CCCNC + glycine, NCC(=O)O: hydrolysis of the C(=O)-N bond; 6.1
- CCCN(C)C(=O)CS + methane, C = ethane, CC + CCN(C)C(=O)CS: exchange of groups with methane; 2.9
- CCCN(C)C(=O)CS + chlorine, ClCl = CC(Cl)CN(C)C(=O)CS + hydrogen chloride, Cl: chlorination of a saturated carbon; -32.3
- CCCN(C)C(=O)CS + methane, C = propane, CCC + CN(C)C(=O)CS: exchange of groups with methane; 4.8
- CCCN(C)C(=O)CS + chlorine, ClCl = CCCN(CCl)C(=O)CS + hydrogen chloride, Cl: chlorination of a saturated carbon; -31.2
- CCN(C)C(=O)CBr + water, O = CCNC + O=C(O)CBr: hydrolysis of the C(=O)-N bond; 8.6
- CCN(C)C(=O)CBr + methane, C = bromoethane, CCBr + CCN(C)C=O: exchange of groups with methane; 3.2
- CCN(C)C(=O)CBr + hydrogen chloride, Cl = CCN(C)C(=O)CCl + hydrogen bromide, Br: exchange of bromine for chlorine; 2.8
- CCN(C)C(=O)CBr + chlorine, ClCl = CC(Cl)N(C)C(=O)CBr + hydrogen chloride, Cl: chlorination of a saturated carbon; -32.1
- CCN(C)C(=O)CC#N + water, O = CCN(C)C(=O)CC(N)=O: addition of water to the C≡N bond; -21.4
- CCN(C)C(=O)CC#N + chlorine, ClCl = CN(CCCl)C(=O)CC#N + hydrogen chloride, Cl: chlorination of a saturated carbon; -28.2
- CCN(C)C(=O)CC#N + methane, C = CCC#N + CCN(C)C=O: exchange of groups with methane; 3.6
- CCN(C)C(=O)CC#N + water, O = CCNC + N#CCC(=O)O: hydrolysis of the C(=O)-N bond; 8.6
- CCN(C)C(=O)CC=O + chlorine, ClCl = CN(CCCl)C(=O)CC=O + hydrogen chloride, Cl: chlorination of a saturated carbon; -28.6
- CCN(C)C(=O)CC=O + hydrogen, [H][H] = CCN(C)C(=O)CCO: hydrogenation of the C=O bond; -21.0
- CCN(C)C(=O)CC=O + hydroxylamine, NO = CCN(C)C(=O)CC=NO + water, O: oxime formation; -13.9
- CCN(C)C(=O)CC=O + methylamine, CN = CCN(C)C(=O)CC=NC + water, O: imine formation with methylamine; -5.8